Relaxed molecules, calculated positions (Å). Atoms in no particular order

H1: at (-1.543, -3.306, -1.431)
C2: at (-0.725, 2.032, 0.500)
C3: at (-1.097, -4.005, -3.790)
H4: at (-2.158, -3.883, -3.567)
H5: at (1.637, 0.038, 1.769)
H6: at (-1.394, -1.806, 0.497)
C7: at (-0.430, -1.999, -2.736)
C8: at (1.251, 0.874, 1.183)
H9: at (0.689, -0.504, -3.775)
C10: at (0.642, 1.008, 4.101)
C11: at (1.187, 2.191, 1.991)
H12: at (-0.242, 3.833, 1.670)
H13: at (2.544, 1.687, 3.610)
N14: at (-0.062, 0.211, 4.555)
H15: at (1.923, 2.895, 1.602)
H16: at (-0.279, 2.478, -0.392)
H17: at (-0.983, -4.464, -4.767)
H18: at (1.386, 2.949, 4.016)
H19: at (0.836, 1.002, -1.829)
C20: at (0.238, -0.775, -2.830)
O21: at (-0.443, -2.754, -3.867)
C22: at (-0.233, 2.748, 1.755)
C23: at (-0.273, -0.290, -0.508)
C24: at (-0.182, 0.611, 0.691)
H25: at (1.911, 0.995, 0.322)
C26: at (0.311, 0.061, -1.732)
H27: at (-0.878, 2.477, 2.594)
H28: at (-1.806, 2.059, 0.382)
C29: at (1.510, 2.009, 3.477)
C30: at (-0.934, -1.508, -0.437)
H31: at (-0.640, -4.644, -3.033)
H32: at (-0.743, 0.151, 1.508)
C33: at (-1.019, -2.368, -1.534)

Bonds of each atom but hydrogen, with their lengths:
C2: H16 1.092, C22 1.526, C24 1.533, H28 1.088
C3: H4 1.091, H17 1.085, O21 1.414, H31 1.091
C7: C20 1.398, O21 1.360, C33 1.388
C8: H5 1.091, C11 1.546, C24 1.538, H25 1.092
C10: N14 1.156, C29 1.465
C11: C8 1.546, H15 1.090, C22 1.543, C29 1.532
N14: C10 1.156
C20: C7 1.398, H9 1.082, C26 1.382
O21: C3 1.414, C7 1.360
C22: C2 1.526, C11 1.543, H12 1.088, H27 1.092
C23: C24 1.503, C26 1.401, C30 1.388
C24: C2 1.533, C8 1.538, C23 1.503, H32 1.093
C26: H19 1.082, C20 1.382, C23 1.401
C29: C10 1.465, C11 1.532, H13 1.091, H18 1.091
C30: H6 1.083, C23 1.388, C33 1.397
C33: H1 1.079, C7 1.388, C30 1.397

Triple bond: C10#N14
Aromatic bonds: C7:C20, C7:C33, C20:C26, C23:C26, C23:C30, C30:C33

SMILES: COc1ccc([C@@H]2CC[C@@H](CC#N)C2)cc1

Atoms in the order of the SMILES: C3, O21, C7, C20, C26, C23, C24, C2, C22, C11, C29, C10, N14, C8, C30, C33

---

O1: at (-1.554, -1.191, 1.506)
H2: at (2.827, -0.735, -0.133)
C3: at (1.951, -0.146, -0.418)
H4: at (-3.170, -0.666, 2.713)
H5: at (-3.195, 1.035, 1.178)
H6: at (-2.564, 1.315, -0.453)
H7: at (2.237, -0.885, -2.546)
H8: at (2.452, 2.056, -2.548)
C9: at (-2.790, 0.556, 0.287)
N10: at (-0.438, 0.127, 0.014)
C11: at (2.300, 1.358, -0.396)
H12: at (3.772, 1.018, -1.981)
H13: at (0.949, -0.553, 1.437)
H14: at (-3.533, -1.835, 1.421)
H15: at (-2.563, -2.326, 2.819)
C16: at (-1.522, -0.179, 0.591)
C17: at (-2.785, -1.509, 2.142)
H18: at (1.390, 1.948, -0.289)
C19: at (2.710, 1.237, -1.880)
C20: at (0.752, -0.637, 0.364)
C21: at (1.859, -0.050, -1.957)
H22: at (0.587, -1.701, 0.163)
H23: at (3.047, 1.699, 0.318)
H24: at (-3.554, -0.113, -0.107)
H25: at (0.836, 0.176, -2.253)

Bonds of each atom but hydrogen, with their lengths:
O1: C16 1.365, C17 1.422
C3: H2 1.093, C11 1.544, C20 1.513, C21 1.545
C9: H5 1.090, H6 1.084, C16 1.497, H24 1.089
N10: C16 1.266, C20 1.457
C11: C3 1.544, H18 1.090, C19 1.544, H23 1.088
C16: O1 1.365, C9 1.497, N10 1.266
C17: O1 1.422, H4 1.089, H14 1.089, H15 1.084
C19: H8 1.088, C11 1.544, H12 1.089, C21 1.545
C20: C3 1.513, N10 1.457, H13 1.094, H22 1.095
C21: C3 1.545, H7 1.090, C19 1.545, H25 1.089

Double bond: N10=C16

SMILES: CO/C(C)=N\CC1CCC1

Atoms in the order of the SMILES: C17, O1, C16, C9, N10, C20, C3, C21, C19, C11

---

H1: at (-3.074, -0.066, 1.705)
H2: at (-0.258, -0.636, -0.945)
C3: at (3.122, -0.086, -1.845)
O4: at (-1.367, 0.701, 0.824)
H5: at (0.625, -1.724, 0.147)
O6: at (-0.695, -0.567, 1.069)
C7: at (-2.741, 0.376, 0.766)
H8: at (3.816, -0.243, -2.633)
H9: at (-2.948, -0.304, -0.060)
H10: at (1.855, 0.207, 1.097)
C11: at (1.372, 0.308, 0.125)
H12: at (0.951, 1.311, 0.067)
H13: at (-3.245, 1.326, 0.603)
C14: at (2.346, 0.112, -0.944)
C15: at (0.242, -0.711, 0.022)

Bonds of each atom but hydrogen, with their lengths:
C3: H8 1.062, C14 1.205
O4: O6 1.456, C7 1.413
O6: O4 1.456, C15 1.412
C7: H1 1.090, O4 1.413, H9 1.090, H13 1.088
C11: H10 1.090, H12 1.089, C14 1.459, C15 1.525
C14: C3 1.205, C11 1.459
C15: H2 1.091, H5 1.090, O6 1.412, C11 1.525

Triple bond: C3#C14

SMILES: C#CCCOOC

Atoms in the order of the SMILES: C3, C14, C11, C15, O6, O4, C7

---

C1: at (0.203, -0.490, -0.277)
H2: at (-0.937, 3.693, 1.056)
C3: at (-0.363, 2.851, 0.757)
H4: at (1.007, -1.933, 1.947)
C5: at (1.085, 0.738, 0.009)
H6: at (1.661, 0.982, -0.883)
H7: at (-1.193, -1.803, 0.663)
H8: at (-0.676, 0.118, -3.647)
C9: at (0.217, -1.216, 2.174)
H10: at (0.683, -0.316, 2.571)
C11: at (-0.619, -0.916, 0.938)
H12: at (1.805, 0.498, 0.791)
H13: at (-0.399, -1.639, 2.965)
H14: at (-1.296, 0.683, -1.317)
H15: at (-1.345, -0.132, 1.169)
C16: at (0.308, 1.906, 0.423)
O17: at (1.160, -0.315, -2.971)
H18: at (-1.453, -1.035, -1.564)
C19: at (-0.713, -0.233, -1.464)
H20: at (0.885, -1.302, -0.542)
C21: at (-0.020, -0.132, -2.793)

Bonds of each atom but hydrogen, with their lengths:
C1: C5 1.539, C11 1.528, C19 1.521, H20 1.093
C3: H2 1.062, C16 1.206
C5: C1 1.539, H6 1.089, H12 1.090, C16 1.463
C9: H4 1.091, H10 1.088, C11 1.522, H13 1.088
C11: C1 1.528, H7 1.092, C9 1.522, H15 1.093
C16: C3 1.206, C5 1.463
O17: C21 1.207
C19: C1 1.521, H14 1.096, H18 1.096, C21 1.502
C21: H8 1.106, O17 1.207, C19 1.502

Double bond: O17=C21
Triple bond: C3#C16

SMILES: C#CC[C@@H](CC)CC=O

Atoms in the order of the SMILES: C3, C16, C5, C1, C11, C9, C19, C21, O17

---

H1: at (2.227, -2.052, 0.636)
H2: at (-1.158, 2.374, -0.955)
H3: at (1.390, -3.609, 0.453)
H4: at (1.033, -2.567, 1.833)
C5: at (0.203, 2.224, 0.625)
C6: at (-0.561, 1.704, -0.351)
H7: at (-2.291, 0.670, -1.963)
H8: at (0.797, 1.619, 1.295)
C9: at (0.250, 3.631, 0.858)
H10: at (-1.805, -1.122, -1.809)
C11: at (1.284, -2.578, 0.773)
C12: at (-1.649, -0.091, -1.547)
H13: at (1.025, -0.151, 0.359)
C14: at (0.157, -1.948, -0.009)
N15: at (0.213, -0.573, -0.054)
N16: at (0.302, 4.771, 1.060)
C17: at (-0.690, 0.291, -0.686)
O18: at (-0.729, -2.596, -0.521)

Bonds of each atom but hydrogen, with their lengths:
C5: C6 1.344, H8 1.081, C9 1.427
C6: H2 1.082, C5 1.344, C17 1.458
C9: C5 1.427, N16 1.159
C11: H1 1.088, H3 1.085, H4 1.089, C14 1.509
C12: H7 1.079, H10 1.075, C17 1.344
C14: C11 1.509, N15 1.377, O18 1.211
N15: H13 1.004, C14 1.377, C17 1.400
N16: C9 1.159
C17: C6 1.458, C12 1.344, N15 1.400
O18: C14 1.211

Double bonds: C5=C6, C12=C17, C14=O18
Triple bond: C9#N16

SMILES: C=C(/C=C/C#N)NC(C)=O

Atoms in the order of the SMILES: C12, C17, C6, C5, C9, N16, N15, C14, C11, O18

---

O1: at (-1.125, 0.170, 0.589)
H2: at (0.286, 3.124, -1.071)
H3: at (-2.239, -1.443, 2.343)
O4: at (0.896, -0.180, -2.049)
H5: at (-2.356, -2.148, 0.720)
H6: at (-0.886, 1.765, -1.102)
C7: at (-0.246, -0.604, 0.853)
H8: at (-1.769, -3.147, 2.079)
H9: at (1.632, -1.169, 0.018)
O10: at (-0.426, -1.808, 1.399)
C11: at (1.232, -0.369, 0.635)
O12: at (1.492, 0.905, 0.063)
H13: at (1.741, -0.373, 1.596)
C14: at (-1.796, -2.153, 1.650)
C15: at (-0.023, 2.217, -1.581)
H16: at (-0.201, 2.414, -2.635)
S17: at (1.307, 1.077, -1.515)
O18: at (2.481, 1.720, -1.989)

Bonds of each atom but hydrogen, with their lengths:
O1: C7 1.201
O4: S17 1.426
C7: O1 1.201, O10 1.334, C11 1.512
O10: C7 1.334, C14 1.435
C11: C7 1.512, H9 1.087, O12 1.421, H13 1.087
O12: C11 1.421, S17 1.598
C14: H3 1.087, H5 1.086, H8 1.083, O10 1.435
C15: H2 1.085, H6 1.086, H16 1.087, S17 1.753
S17: O4 1.426, O12 1.598, C15 1.753, O18 1.420
O18: S17 1.420

Double bonds: O1=C7, O4=S17, S17=O18

SMILES: COC(=O)COS(C)(=O)=O

Atoms in the order of the SMILES: C14, O10, C7, O1, C11, O12, S17, C15, O4, O18